## Calculated conformers of CC(=O)/C=N\CN(C)C (isolated molecules, atoms numbered as in the SMILES, hydrogens last, from a machine-learned potential, ±0.004 eV)

conformer: shape | ΔE (eV)
1: C1-C2-C4-N5 -176°; C4-N5-C6-N7 177°; N5-C6-N7-C8 -63° | 0.000
2: C1-C2-C4-N5 -79°; C4-N5-C6-N7 -19°; N5-C6-N7-C8 152° | 0.007
3: C1-C2-C4-N5 -117°; C4-N5-C6-N7 38°; N5-C6-N7-C8 83° | 0.017